Computed tautomeric equilibria (gas phase, 298.15 K, from a machine-learned potential, ±0.5 kcal/mol)

tautomer A	tautomer B	ΔH (A to B) (kcal/mol)	ΔG (A to B) (kcal/mol)
C=Cc1ccc(CN)[nH]1	CC=C1C=CC(CN)=N1	7.5	7.0
C=CCNC(=O)c1cccc(C#N)c1	C=CCN=C(O)c1cccc(C#N)c1	12.5	13.3
CC(=O)OCC#N	C=C(O)OCC#N	26.5	27.1
CC(C)CCCCCC=O	CC(C)CCCCC=CO	9.0	8.3
NC(CC(F)F)C(=O)O	NC(CC(F)F)=C(O)O	19.4	19.7
NC(CC(F)F)C(=O)O	NC(=CC(F)F)C(O)O	23.1	23.4
NC(CC(F)F)C(=O)O	N=C(CC(F)F)C(O)O	19.7	19.9
CC(=O)OCNC(=O)OCC=O	C=C(O)OCNC(=O)OC=CO	35.1	36.4
CC(=O)OCNC(=O)OCC=O	C=C(O)OCNC(=O)OCC=O	28.3	29.4
CC(=O)OCNC(=O)OCC=O	CC(=O)OCNC(=O)OC=CO	9.2	8.9
CC(=O)OCNC(=O)OCC=O	C=C(O)OCN=C(O)OCC=O	46.4	48.1
NC1CCN([N+](=O)[O-])C(=O)C1	NC1C=C(O)N([N+](=O)[O-])CC1	13.4	13.6
NC(C=O)C(=O)NCCO	N=C(CO)C(=O)NCCO	4.6	4.1
NC(C=O)C(=O)NCCO	NC(=CO)C(=O)NCCO	-0.4	-0.2
NC(C=O)C(=O)NCCO	NC(C=O)=C(O)NCCO	6.0	6.1
NC(C=O)C(=O)NCCO	NC(=CO)C(O)=NCCO	15.8	15.4
O=[N+]([O-])C1OC(F)CC1C(F)(F)[N+](=O)[O-]	O=[N+]([O-])C(F)(F)C1=C([NH+]([O-])O)OC(F)C1	37.5	37.4
O=[N+]([O-])C1OC(F)CC1C(F)(F)[N+](=O)[O-]	O=[N+]([O-])C(F)(F)C1CC(F)OC1=[N+]([O-])O	15.8	15.7
C=CCC(=O)N(C)CC1CC1	C=CC=C(O)N(C)CC1CC1	18.1	18.6
COc1nc(SC)c[nH]1	COc1ncc(SC)[nH]1	-0.3	-0.4